## Computed bonds broken and formed (isolated molecules, 298.15 K, bond dissociation enthalpies in kJ/mol, ±2 kJ/mol)

C#CC=CCC1CO1 + BrBr (bromine) → BrCC1CO1 + C#CC=CBr: ΔH -9.3 kJ/mol
  broken: C-C in C#CC=CCC1CO1 425.2, Br-Br in BrBr (bromine) 192.5
  formed: C-Br in BrCC1CO1 284.8, C-Br in C#CC=CBr 342.2

COc1coc(CO)n1 + N (ammonia) → NCO + COc1cocn1: ΔH 35.6 kJ/mol
  broken: C-C in COc1coc(CO)n1 453.1, N-H in N (ammonia) 448.6
  formed: C-N in NCO 368.7, C-H in COc1cocn1 497.4